Calculated enthalpies of isomers of C6H13ClNP (isolated molecules, 298.15 K, machine-learned potential, ±0.8 kJ/mol):

{"isomer": "CN(/C=C/Cl)CP(C)C", "enthalpy_above_the_lowest_of_these_kj_per_mol": 0.0}
{"isomer": "CN(/C=C\\Cl)CP(C)C", "enthalpy_above_the_lowest_of_these_kj_per_mol": 6.7}